Conformers, computed (gas phase, atoms numbered as in the SMILES, hydrogens last, machine-learned potential, ±0.1 kcal/mol)

**NCc1nc(Cl)nnc1C(=O)O**

conformer	shape	ΔE (kcal/mol)
1	H13-N1-C2-C3 54°; N1-C2-C3-N4 -105°; N8-C9-C10-O11 176°; C9-C10-O12-H17 1°; hydrogen bond N1-H···O11 2.29 Å; hydrogen bond O12-H···N8 1.98 Å	0.00
2	H13-N1-C2-C3 91°; N1-C2-C3-N4 111°; N8-C9-C10-O11 180°; C9-C10-O12-H17 -1°; hydrogen bond N1-H···O11 2.22 Å; hydrogen bond O12-H···N8 1.97 Å	0.41
3	H13-N1-C2-C3 55°; N1-C2-C3-N4 -96°; N8-C9-C10-O11 154°; C9-C10-O12-H17 178°	2.88
4	H13-N1-C2-C3 58°; N1-C2-C3-N4 -1°; N8-C9-C10-O11 178°; C9-C10-O12-H17 180°	3.36

**NCc1nc(F)c(SCS(=O)(=O)N[C@H]2CCNC2)s1**

conformer	shape	ΔE (kcal/mol)
1	H20-N1-C2-C3 55°; N1-C2-C3-N4 -49°; C5-C7-S8-C9 98°; C7-S8-C9-S10 -66°; S8-C9-S10-O11 -166°	0.00
2	H20-N1-C2-C3 52°; N1-C2-C3-N4 -39°; C5-C7-S8-C9 -69°; C7-S8-C9-S10 -80°; S8-C9-S10-O11 -175°	0.59
3	H20-N1-C2-C3 -56°; N1-C2-C3-N4 59°; C5-C7-S8-C9 98°; C7-S8-C9-S10 -66°; S8-C9-S10-O11 64°	1.17
4	H20-N1-C2-C3 -171°; N1-C2-C3-N4 51°; C5-C7-S8-C9 -86°; C7-S8-C9-S10 -86°; S8-C9-S10-O11 -73°	1.56
5	H20-N1-C2-C3 -60°; N1-C2-C3-N4 -65°; C5-C7-S8-C9 85°; C7-S8-C9-S10 85°; S8-C9-S10-O11 -52°	1.98